Geometry, calculated (isolated molecules, Å, at the energy minimum):

OCc1nnno1, C2H3N3O2:

Rotational constants (GHz): 8.230, 2.065, 1.674

10
OCc1nnno1 C2H3N3O2
O -1.549 1.083 -0.763
C -0.695 -0.007 -0.978
C 0.312 -0.140 0.113
N 0.256 0.449 1.265
N 1.370 -0.023 1.929
N 2.030 -0.820 1.240
O 1.350 -0.942 -0.022
H -1.651 1.210 0.184
H -1.244 -0.952 -1.042
H -0.180 0.143 -1.925

CO[C@]1(/C=C\c2cc(C=O)c[nH]2)c2nc(N)oc2CC[C@@H]1C, C16H19N3O3:

Rotational constants (GHz): 0.696, 0.141, 0.129

41
CO[C@]1(/C=C\c2cc(C=O)c[nH]2)c2nc(N)oc2CC[C@@H]1C C16H19N3O3
C -0.546 -0.048 2.005
O -0.191 0.671 0.828
C 0.812 0.034 0.023
C 0.317 -1.215 -0.670
C -0.910 -1.602 -1.067
C -2.230 -1.011 -0.979
C -3.410 -1.556 -1.450
C -4.452 -0.631 -1.178
C -5.864 -0.781 -1.493
O -6.722 0.041 -1.238
C -3.869 0.456 -0.546
N -2.545 0.215 -0.437
C 2.020 -0.315 0.846
N 2.196 -1.478 1.611
C 3.390 -1.340 2.079
N 4.104 -2.223 2.844
O 4.040 -0.209 1.715
C 3.125 0.444 0.915
C 3.412 1.724 0.238
C 2.082 2.212 -0.346
C 1.272 1.094 -1.014
C 0.112 1.681 -1.804
H 0.264 -0.024 2.732
H -1.421 0.450 2.416
H -0.788 -1.086 1.774
H 1.116 -1.911 -0.895
H -0.945 -2.565 -1.563
H -3.505 -2.512 -1.939
H -6.132 -1.726 -1.999
H -4.321 1.360 -0.178
H -1.843 0.794 0.004
H 3.523 -2.899 3.308
H 4.791 -1.797 3.443
H 4.151 1.576 -0.554
H 3.824 2.457 0.933
H 1.473 2.649 0.448
H 2.271 2.997 -1.079
H 1.927 0.557 -1.707
H -0.521 2.297 -1.166
H 0.495 2.316 -2.602
H -0.502 0.904 -2.258

C=C[C@H](C[C@@H](C=C)[N+](=O)[O-])c1cccs1, C11H13NO2S:

Rotational constants (GHz): 0.660, 0.413, 0.351

28
C=C[C@H](C[C@@H](C=C)[N+](=O)[O-])c1cccs1 C11H13NO2S
C -3.205 -1.727 -0.527
C -1.938 -1.497 -0.865
C -0.999 -0.636 -0.067
C -0.636 0.623 -0.872
C 0.285 1.575 -0.124
C 0.617 2.796 -0.920
C 1.867 3.119 -1.243
N -0.417 2.008 1.145
O -1.504 2.552 1.021
O 0.140 1.782 2.206
C 0.227 -1.391 0.363
C 0.665 -1.616 1.638
C 1.887 -2.344 1.690
C 2.360 -2.655 0.450
S 1.324 -2.068 -0.784
H -3.844 -2.346 -1.138
H -3.632 -1.301 0.372
H -1.532 -1.938 -1.770
H -1.517 -0.329 0.846
H -1.548 1.151 -1.150
H -0.122 0.336 -1.791
H 1.185 1.072 0.222
H -0.222 3.401 -1.241
H 2.705 2.517 -0.917
H 2.081 3.990 -1.845
H 0.133 -1.257 2.507
H 2.389 -2.619 2.604
H 3.253 -3.198 0.192

N#CCCCCC#N, C6H8N2:

Rotational constants (GHz): 4.067, 1.120, 1.083

16
N#CCCCCC#N C6H8N2
N -2.125 -2.196 -0.812
C -1.888 -1.200 -0.273
C -1.531 0.061 0.377
C -0.545 0.877 -0.465
C 0.697 0.100 -0.888
C 1.459 -0.536 0.279
C 1.771 0.442 1.323
N 1.974 1.243 2.132
H -1.110 -0.168 1.356
H -2.442 0.631 0.551
H -1.053 1.239 -1.358
H -0.255 1.750 0.120
H 0.418 -0.700 -1.574
H 1.364 0.773 -1.426
H 2.390 -0.977 -0.073
H 0.878 -1.340 0.731

CC(=O)c1cncc(N)c1, C7H8N2O:

Rotational constants (GHz): 2.688, 0.955, 0.708

18
CC(=O)c1cncc(N)c1 C7H8N2O
C 1.096 2.203 1.811
C 0.889 0.729 1.586
O 1.287 -0.092 2.389
C 0.180 0.287 0.347
C -0.270 1.182 -0.619
N -0.897 0.793 -1.734
C -1.094 -0.508 -1.908
C -0.685 -1.496 -1.000
N -0.986 -2.834 -1.229
C -0.034 -1.074 0.150
H 1.684 2.633 1.000
H 0.139 2.724 1.835
H 1.615 2.343 2.753
H -0.125 2.248 -0.507
H -1.607 -0.799 -2.818
H -0.382 -3.487 -0.759
H -1.119 -3.077 -2.196
H 0.311 -1.774 0.900